Electron affinities of radicals (calculated, gas phase, 298.15 K, ±1.9 kJ/mol)

radical	anion	electron affinity (kJ/mol)
Fc1cnc(Cl)cc1[S]	Fc1cnc(Cl)cc1[S-]	319.4
FC1=CN=N[N]1	Fc1cnn[n-]1	343.4